Computed positions (Å) and forces (kcal/mol/Å, ±0.2), one bond to hydrogen stretched or pressed. Atoms in the order of the SMILES, hydrogens last

molecule,bond,relaxed length (Å),length (Å),"force on H, away from its neighbour (kcal/mol/Å)",energy above the relaxed shape (kcal/mol)
C[C@@H](C(N)=O)c1ccccc1,C1–H14,1.087,1.304,-92.5,12.3

C[C@@H](C(N)=O)c1ccccc1

atom,x (Å),y (Å),z (Å),Fx (kcal/mol/Å),Fy (kcal/mol/Å),Fz (kcal/mol/Å)
C1,-0.257,2.359,0.645,-55.8,55.6,3.7
C2,-0.898,1.013,0.328,-4.1,3.7,0.4
C3,-1.664,1.082,-0.993,-0.4,0.3,-0.3
N4,-2.303,-0.074,-1.337,-0.3,0.8,-0.2
O5,-1.738,2.090,-1.665,-0.1,-0.6,-0.5
C6,0.118,-0.106,0.300,1.8,0.8,-0.2
C7,0.111,-1.108,1.267,0.7,-0.4,0.2
C8,1.060,-2.128,1.243,-0.2,0.4,-0.4
C9,2.026,-2.155,0.245,-0.7,0.4,0.2
C10,2.039,-1.158,-0.728,0.2,-0.1,0.2
C11,1.094,-0.142,-0.699,-0.2,-0.7,0.3
H12,0.259,2.305,1.602,-2.9,2.9,0.6
H13,0.462,2.629,-0.125,-2.9,3.6,-0.4
H14,-1.160,3.298,0.693,64.4,-66.3,-3.4
H15,-1.636,0.775,1.099,0.4,0.0,-0.2
H16,-2.017,-0.939,-0.917,0.1,-0.7,0.3
H17,-2.703,-0.110,-2.258,0.1,-0.1,0.1
H18,-0.637,-1.087,2.050,-0.2,0.0,0.1
H19,1.042,-2.897,2.003,0.0,0.1,-0.1
H20,2.762,-2.946,0.222,0.2,-0.1,0.0
H21,2.787,-1.174,-1.508,0.0,0.0,0.0
H22,1.104,0.626,-1.462,0.0,0.4,-0.4